Conformers, calculated (isolated molecules, atoms numbered as in the SMILES, hydrogens last, ±0.4 kJ/mol)

CC(C)(C)c1cc(S(C)(=O)=O)on1:

conformer  shape                               energy above the lowest (kJ/mol)
1          C1-C2-C5-C6 -56°; C6-C7-S8-C9 119°  0.00
2          C1-C2-C5-C6 17°; C6-C7-S8-C9 119°   2.85
3          C1-C2-C5-C6 -1°; C6-C7-S8-C9 -179°  10.84

CC(C)c1cc(C(F)(F)F)no1:

conformer  shape                                energy above the lowest (kJ/mol)
1          C1-C2-C4-C5 -118°; C5-C6-C7-F8 119°  0.00
2          C1-C2-C4-C5 62°; C5-C6-C7-F8 -120°   2.65

CC(C)c1cc(C(F)(F)F)on1:

conformer  shape                               energy above the lowest (kJ/mol)
1          C1-C2-C4-C5 -62°; C5-C6-C7-F8 120°  0.00
2          C1-C2-C4-C5 119°; C5-C6-C7-F8 119°  4.42

CC(C)c1cc(CO)on1:

conformer  shape                                                    energy above the lowest (kJ/mol)
1          C1-C2-C4-C5 62°; C5-C6-C7-O8 1°; C6-C7-O8-H21 -179°      0.00
2          C1-C2-C4-C5 62°; C5-C6-C7-O8 -62°; C6-C7-O8-H21 -60°     0.22
3          C1-C2-C4-C5 -122°; C5-C6-C7-O8 -112°; C6-C7-O8-H21 -58°  0.95
4          C1-C2-C4-C5 -118°; C5-C6-C7-O8 -1°; C6-C7-O8-H21 179°    4.62

CC(C)c1cc(Cl)on1:

conformer  shape             energy above the lowest (kJ/mol)
1          C1-C2-C4-C5 -61°  0.00
2          C1-C2-C4-C5 118°  4.73

CC(C)c1cc(N(C)C)on1:

conformer  shape                               energy above the lowest (kJ/mol)
1          C1-C2-C4-C5 -66°; C5-C6-N7-C8 -14°  0.00
2          C1-C2-C4-C5 127°; C5-C6-N7-C8 154°  4.57